## Calculated bonds broken and formed (gas phase, 298.15 K, bond dissociation enthalpies in kJ/mol, ±2 kJ/mol)

CN1CCN(N)CC1 + chlorine (ClCl) → hydrogen chloride (Cl) + CN1CCN(N)CC1Cl: ΔH -143.8 kJ/mol
  broken: H-C in CN1CCN(N)CC1 390.4, Cl-Cl in chlorine (ClCl) 242.0
  formed: H-Cl in hydrogen chloride (Cl) 431.1, C-Cl in CN1CCN(N)CC1Cl 345.1

CC1CCN(c2ccccc2)CC1 + hydrogen ([H][H]) → CC1CCNCC1 + benzene (c1ccccc1): ΔH -33.5 kJ/mol
  broken: N-C in CC1CCN(c2ccccc2)CC1 400.3, H-H in hydrogen ([H][H]) 435.4
  formed: N-H in CC1CCNCC1 398.2, C-H in benzene (c1ccccc1) 471.0